## Enthalpies of isomers of C7H13NO (calculated, gas phase, 298.15 K, ±0.8 kJ/mol)

isomer	enthalpy above the lowest of these (kJ/mol)
OCC/N=C/CC1CC1	0.0
OCC/N=C\CC1CC1	12.9